Bond strengths (computed, gas phase, 298.15 K, some bonds left out, from a machine-learned potential, ±0.5 kcal/mol)

CC(C)(C)CC(=O)CF:

| bond | radicals formed | bond dissociation enthalpy (kcal/mol) |
| --- | --- | --- |
| C-C | methyl radical ([CH3]) + C[C](C)CC(=O)CF | 86.3 |
| C-C | tert-butyl radical (C[C](C)C) + [CH2]C(=O)CF | 79.7 |
| C-C | [CH2]C(C)(C)C + O=[C]CF | 85.2 |
| C-C | CC(C)(C)C[C]=O + [CH2]F | 82.1 |
| C-F | [CH2]C(=O)CC(C)(C)C + fluorine atom ([F]) | 104.3 |
| C-H | [CH2]C(C)(C)CC(=O)CF + hydrogen atom ([H]) | 102.3 |
| C-H | CC(C)(C)[CH]C(=O)CF + hydrogen atom ([H]) | 91.6 |
| C-H | CC(C)(C)CC(=O)[CH]F + hydrogen atom ([H]) | 90.5 |

CSC1CCN(Cl)CC1:

| bond | radicals formed | bond dissociation enthalpy (kcal/mol) |
| --- | --- | --- |
| C-S | methyl radical ([CH3]) + [S]C1CCN(Cl)CC1 | 73.3 |
| C-S | C[S] + ClN1CC[CH]CC1 | 71.9 |
| Cl-N | CSC1CC[N]CC1 + chlorine atom ([Cl]) | 58.8 |
| C-H | [CH2]SC1CCN(Cl)CC1 + hydrogen atom ([H]) | 93.4 |
| C-H | CS[C]1CCN(Cl)CC1 + hydrogen atom ([H]) | 92.6 |
| C-H | CSC1[CH]CN(Cl)CC1 + hydrogen atom ([H]) | 98.8 |

CC(C)(C)c1cc(CN)on1:

| bond | radicals formed | bond dissociation enthalpy (kcal/mol) |
| --- | --- | --- |
| C-C | methyl radical ([CH3]) + C[C](C)c1cc(CN)on1 | 77.9 |
| C-C | tert-butyl radical (C[C](C)C) + NCc1c[c]no1 | 105.9 |
| C-C | CC(C)(C)c1c[c]on1 + [CH2]N | 103.3 |
| C-N | [CH2]c1cc(C(C)(C)C)no1 + amino radical ([NH2]) | 73.0 |
| C-H | [CH2]C(C)(C)c1cc(CN)on1 + hydrogen atom ([H]) | 103.0 |
| C-H | CC(C)(C)c1[c]c(CN)on1 + hydrogen atom ([H]) | 120.5 |
| C-H | CC(C)(C)c1cc([CH]N)on1 + hydrogen atom ([H]) | 81.3 |
| N-H | CC(C)(C)c1cc(C[NH])on1 + hydrogen atom ([H]) | 100.6 |